Computed reaction enthalpies from bond strengths (gas phase, 298.15 K, bond dissociation enthalpies in kcal/mol, machine-learned potential, ±0.6 kcal/mol):

CN(COC(F)(F)F)[N+](=O)[O-] + CCl → CN(C)[N+](=O)[O-] + FC(F)(F)OCCl; broken N-C in CN(COC(F)(F)F)[N+](=O)[O-] 85.8, C-Cl in CCl 83.6; formed N-C in CN(C)[N+](=O)[O-] 84.2, C-Cl in FC(F)(F)OCCl 81.9; ΔH 169.4 - 166.1 = 3.3 kcal/mol